## Calculated vibrations (isolated molecules, harmonic)

### Cl[C@H]1CO[C@@H](Cl)C1, C4H6Cl2O

Vibrational wavenumbers, cm⁻¹: 34, 172, 284, 333, 356, 410, 584, 643, 750, 797, 936, 962, 969, 1004, 1052, 1090, 1137, 1194, 1252, 1267, 1296, 1309, 1334, 1350, 1399, 1481, 1516, 3072, 3076, 3133, 3154, 3162, 3167
Zero-point energy: 62.4 kcal/mol
Entropy at 298.15 K (vibrations below 60 cm^-1 counted as 60): 348.9 J/(mol K)
Rotational constants (GHz): 2.759, 1.334, 1.119

### NCCCCC=O, C5H11NO

Vibrational wavenumbers, cm⁻¹: 81, 117, 158, 171, 246, 285, 302, 410, 486, 647, 704, 810, 819, 869, 898, 967, 1003, 1022, 1078, 1118, 1148, 1169, 1208, 1267, 1298, 1358, 1373, 1390, 1402, 1422, 1434, 1452, 1483, 1498, 1515, 1674, 1779, 2929, 2956, 3015, 3023, 3049, 3059, 3073, 3086, 3100, 3506, 3589
Zero-point energy: 100.7 kcal/mol
Entropy at 298.15 K (vibrations below 60 cm^-1 counted as 60): 368.0 J/(mol K)
Rotational constants (GHz): 3.392, 2.165, 1.548

### O=C(C[SiH3])O/N=C\Oc1ccccc1, C9H11NO3Si

Vibrational wavenumbers, cm⁻¹: 11, 30, 33, 54, 78, 97, 125, 160, 194, 234, 283, 402, 420, 430, 500, 523, 534, 549, 578, 622, 628, 689, 705, 734, 772, 820, 840, 843, 887, 911, 922, 937, 961, 965, 969, 985, 1002, 1005, 1020, 1045, 1090, 1098, 1164, 1175, 1186, 1189, 1246, 1282, 1322, 1351, 1358, 1450, 1492, 1530, 1643, 1646, 1716, 1838, 2260, 2269, 2276, 3075, 3141, 3189, 3195, 3201, 3205, 3212, 3218
Zero-point energy: 115.1 kcal/mol
Entropy at 298.15 K (vibrations below 60 cm^-1 counted as 60): 506.3 J/(mol K)
Rotational constants (GHz): 1.593, 0.221, 0.201

### c1ncc2cc(O[C@]34CCCS[C@H]3CCNC4)ccc2n1, C16H19N3OS

Vibrational wavenumbers, cm⁻¹: 27, 47, 60, 121, 128, 147, 170, 179, 199, 226, 280, 309, 319, 322, 355, 390, 393, 413, 417, 446, 467, 483, 489, 520, 538, 543, 571, 607, 654, 666, 690, 712, 764, 789, 795, 804, 819, 844, 866, 885, 905, 913, 917, 927, 952, 954, 969, 987, 993, 1003, 1006, 1034, 1044, 1077, 1091, 1093, 1116, 1135, 1150, 1154, 1179, 1190, 1199, 1215, 1218, 1228, 1261, 1269, 1279, 1280, 1311, 1322, 1335, 1345, 1353, 1356, 1374, 1386, 1390, 1402, 1408, 1425, 1445, 1464, 1474, 1479, 1483, 1488, 1499, 1503, 1513, 1529, 1608, 1620, 1667, 2938, 2953, 3037, 3037, 3044, 3051, 3057, 3078, 3091, 3092, 3104, 3106, 3112, 3150, 3187, 3192, 3194, 3212, 3543
Zero-point energy: 209.5 kcal/mol
Entropy at 298.15 K (vibrations below 60 cm^-1 counted as 60): 542.9 J/(mol K)
Rotational constants (GHz): 0.549, 0.181, 0.165

### c1ncc2cc(O[C@]34CCCS[C@@H]3CCNC4)ccc2n1, C16H19N3OS

Vibrational wavenumbers, cm⁻¹: 13, 40, 83, 100, 109, 133, 154, 176, 194, 250, 275, 279, 313, 327, 348, 364, 385, 403, 418, 432, 466, 485, 495, 533, 537, 550, 592, 627, 648, 665, 699, 721, 754, 789, 796, 799, 836, 842, 858, 863, 864, 886, 912, 929, 932, 942, 968, 986, 996, 999, 1007, 1020, 1035, 1066, 1096, 1101, 1107, 1137, 1153, 1165, 1173, 1187, 1204, 1219, 1231, 1243, 1259, 1267, 1270, 1286, 1317, 1326, 1342, 1350, 1354, 1372, 1380, 1388, 1390, 1392, 1402, 1418, 1458, 1469, 1471, 1478, 1485, 1486, 1493, 1497, 1506, 1528, 1614, 1621, 1668, 3013, 3025, 3028, 3032, 3037, 3038, 3044, 3088, 3092, 3101, 3107, 3109, 3115, 3144, 3193, 3196, 3213, 3236, 3512
Zero-point energy: 209.5 kcal/mol
Entropy at 298.15 K (vibrations below 60 cm^-1 counted as 60): 546.2 J/(mol K)
Rotational constants (GHz): 0.587, 0.167, 0.157

### NC/C=C/C1CC1, C6H11N

Vibrational wavenumbers, cm⁻¹: 59, 102, 143, 190, 279, 334, 410, 439, 572, 778, 809, 817, 843, 864, 919, 942, 993, 1011, 1049, 1067, 1081, 1116, 1136, 1161, 1175, 1204, 1231, 1279, 1320, 1350, 1412, 1425, 1472, 1512, 1515, 1656, 1722, 2992, 3057, 3126, 3145, 3150, 3156, 3163, 3234, 3247, 3500, 3590
Zero-point energy: 101.1 kcal/mol
Entropy at 298.15 K (vibrations below 60 cm^-1 counted as 60): 366.3 J/(mol K)
Rotational constants (GHz): 6.930, 1.165, 1.122